**Geometry, calculated (isolated molecules, Å, at the energy minimum)**

CC(=O)Nc1cccc(NS(=O)(=O)[C@@H]2C[C@@H]3OCC[C@H]3CN2)c1, C15H21N3O4S:

44
CC(=O)Nc1cccc(NS(=O)(=O)[C@@H]2C[C@@H]3OCC[C@H]3CN2)c1 C15H21N3O4S
C -0.2366 1.1489 3.2735
C 2.8396 -0.4398 0.5757
C -3.4867 0.8483 -1.9966
C -0.4128 -1.1756 -2.5193
N 0.9142 0.4825 3.6045
C -1.0085 1.4705 -1.3041
H -1.9463 -1.0369 -1.0438
C 2.4096 -1.3508 3.1532
C 0.5270 -0.3843 -1.5990
C -3.9878 -0.4462 -2.6744
H 0.6082 1.3852 -2.5564
O 2.5688 -0.0043 -3.1649
C 3.2553 -2.0459 2.2989
C 1.7697 -0.1943 2.7114
C -1.7988 -0.7500 -2.0985
H -1.7564 1.0158 -3.2549
O -0.6004 1.3298 2.1272
H 1.0572 0.2935 4.5810
H 2.2337 -1.7111 4.1584
H -3.9357 1.7394 -2.4298
H -0.4238 1.8110 5.3356
H -1.0705 2.5529 -1.4084
C 3.4747 -1.6004 1.0021
H -1.2002 1.2307 -0.2563
H -1.7771 0.8589 4.7084
H -4.7147 -0.9723 -2.0544
C -1.9840 0.7499 -2.2163
H 2.8984 1.0300 -0.8440
C 1.9882 0.2707 1.4175
H -3.7085 0.8372 -0.9286
H 4.1194 -2.1345 0.3216
N 3.0658 0.0341 -0.7531
H -4.4330 -0.2556 -3.6493
S 2.2421 -0.7187 -1.9721
O 2.4673 -2.1209 -1.8552
H 3.7437 -2.9445 2.6465
H -1.5694 2.5278 4.1810
H 1.4812 1.1526 1.0569
O -2.8415 -1.2893 -2.8848
N 0.3706 1.0636 -1.6225
C -1.0405 1.6223 4.4594
H 0.3877 -0.7239 -0.5681
H -0.2534 -2.2458 -2.3947
H -0.2360 -0.9108 -3.5634

Rotational constants (GHz): 0.287, 0.195, 0.133

CC(=O)Nc1cccc(OCO)c1C, C10H13NO3:

27
CC(=O)Nc1cccc(OCO)c1C C10H13NO3
N -1.5835 1.1021 -0.7408
H -3.4507 3.4658 -1.0530
C 3.4464 -1.5563 1.1258
H 1.2471 -2.3832 2.0185
C -0.6925 -1.5136 1.7226
C 0.6691 -1.6463 1.4847
C 0.5110 0.0714 -0.2312
O 2.6026 -0.8919 0.2197
C 1.2596 -0.8426 0.5145
C 1.1644 0.9287 -1.2792
H 3.6674 -3.2057 0.1597
O -3.7007 0.9631 0.1185
H -1.0505 1.5939 -1.4334
H 0.7561 0.7247 -2.2721
H 3.1836 -1.3016 2.1512
H -1.1590 -2.1351 2.4737
H -2.5853 2.7244 -2.4088
H -2.5273 -0.5196 1.1936
H -4.2694 2.2787 -2.0605
H 4.4440 -1.1931 0.8850
O 3.3699 -2.9470 1.0346
H 1.0235 1.9914 -1.0682
H 2.2308 0.7381 -1.3167
C -3.3134 2.5465 -1.6198
C -2.9067 1.4526 -0.6588
C -0.8642 0.1706 0.0305
C -1.4721 -0.6158 1.0099

Rotational constants (GHz): 1.780, 0.339, 0.290

CC(=O)Nc1cccc(S[C@@H]2C[C@@H]3CC[C@@H]3[C@](C)(C=O)O2)n1, C16H20N2O3S:

42
CC(=O)Nc1cccc(S[C@@H]2C[C@@H]3CC[C@@H]3[C@](C)(C=O)O2)n1 C16H20N2O3S
C -1.7138 2.8359 -3.0113
C -0.9092 -1.0006 0.7870
C -0.7965 1.9302 -2.4913
C 1.0671 -0.6504 2.9248
H -1.7863 -1.2708 1.3785
H 3.2008 -0.5310 2.8902
H 0.1648 -0.5126 4.9484
H 2.2992 0.2969 -4.2771
C -2.6479 3.3627 -2.1247
C 2.3592 -0.0011 2.4488
H -3.3826 4.0696 -2.4834
H -1.6870 3.1011 -4.0532
O -0.1733 2.1389 -5.3372
H 2.3929 1.0416 2.7607
C 0.8734 -2.0234 2.2880
C -0.3986 0.3195 1.3231
H 2.1347 1.1045 -5.8523
C -1.6715 2.0700 -0.3817
H -1.4347 -3.6578 1.0167
H 0.7871 0.6988 -2.6998
O -0.0655 0.1912 2.6933
C 1.6064 0.5680 -5.0706
C -0.1888 -3.0199 2.8073
C 1.0912 -0.8212 4.4343
H -1.2263 -0.8854 -0.2484
N 0.2057 1.3125 -3.2446
C -2.6434 2.9862 -0.7946
H 0.8261 -2.0636 0.0333
S -1.6592 1.6233 1.3212
H 1.8422 -2.5218 2.2405
C 0.4650 1.4291 -4.5872
H 0.1413 -3.7795 3.5110
O 2.0319 -1.2834 5.0296
H 2.4502 -0.0498 1.3644
H -3.3612 3.3767 -0.0886
C -0.4177 -3.4379 1.3359
H 0.4468 0.6875 0.7401
H 0.2360 -4.2630 1.0579
C 0.1721 -2.0750 0.9053
H -1.0567 -2.5032 3.2156
N -0.7689 1.5505 -1.2072
H 1.1949 -0.3432 -5.5026

Rotational constants (GHz): 0.445, 0.135, 0.119

CC(=O)Nc1cccc(SCc2ccc(C(F)(F)F)cc2)c1, C16H14F3NOS:

36
CC(=O)Nc1cccc(SCc2ccc(C(F)(F)F)cc2)c1 C16H14F3NOS
C 0.7025 -1.1749 1.6262
H -4.0651 -2.4699 -1.5205
C -0.3510 0.1762 -1.8393
C 1.7618 -0.3931 1.1788
C 0.9471 1.4662 2.4652
C -3.7126 -1.4683 -1.2986
H 2.4785 -0.8099 0.4835
H -0.1011 -1.1146 -3.5333
F -2.4774 -1.1807 2.0556
C -0.2370 -0.6240 2.4872
F -1.8662 -1.1069 4.1171
H 3.1807 1.5363 -2.6946
H 2.1359 -0.2303 -4.0907
H 3.3564 2.5011 1.6961
C 0.2226 1.1962 -1.0774
H -3.6393 -1.3323 -0.2215
C -1.4405 -1.4173 2.8898
C 2.1951 1.1589 -2.4632
C -2.3917 -1.2607 -1.9988
H 1.0314 2.4998 2.7742
C 1.6050 0.1681 -3.2375
H -0.3116 1.6033 -0.2275
F -1.2208 -2.7326 2.8586
H -1.9626 0.1212 -0.5789
C -0.1101 0.6949 2.9205
H -4.4349 -0.7530 -1.6913
O -2.0752 -1.8818 -2.9937
S 2.2304 2.9006 -0.3278
H 0.6011 -2.1980 1.2949
N -1.6091 -0.2886 -1.4266
H -0.8367 1.1115 3.6032
H 3.7380 1.2205 0.5341
C 2.9329 1.8106 0.9676
C 0.3434 -0.3368 -2.9370
C 1.4949 1.6733 -1.3723
C 1.8853 0.9351 1.5778

Rotational constants (GHz): 0.305, 0.233, 0.148